Bond lengths and angles (computed, gas phase, atoms numbered as in the SMILES, hydrogens last)

N#CCC/C(=N\O)C(=O)O

{"bond": "N1#C2", "length_angstrom": 1.156}
{"bond": "C2-C3", "length_angstrom": 1.463}
{"bond": "C3-C4", "length_angstrom": 1.537}
{"bond": "C4-C5", "length_angstrom": 1.494}
{"bond": "C5=N6", "length_angstrom": 1.279}
{"bond": "N6-O7", "length_angstrom": 1.377}
{"bond": "C5-C8", "length_angstrom": 1.501}
{"bond": "C8=O9", "length_angstrom": 1.202}
{"bond": "C8-O10", "length_angstrom": 1.333}

{"angle": "N1-C2-C3", "value_degrees": 178.4}
{"angle": "C2-C3-C4", "value_degrees": 111.8}
{"angle": "C3-C4-C5", "value_degrees": 111.3}
{"angle": "C4-C5-N6", "value_degrees": 127.1}
{"angle": "C4-C5-C8", "value_degrees": 118.4}
{"angle": "N6-C5-C8", "value_degrees": 114.5}
{"angle": "C5-N6-O7", "value_degrees": 113.4}
{"angle": "C5-C8-O9", "value_degrees": 121.2}
{"angle": "C5-C8-O10", "value_degrees": 116.1}
{"angle": "O9-C8-O10", "value_degrees": 122.6}

N#CCC/C(=N\O)OC(F)(F)F

{"bond": "N1#C2", "length_angstrom": 1.156}
{"bond": "C2-C3", "length_angstrom": 1.461}
{"bond": "C3-C4", "length_angstrom": 1.536}
{"bond": "C4-C5", "length_angstrom": 1.490}
{"bond": "C5=N6", "length_angstrom": 1.269}
{"bond": "N6-O7", "length_angstrom": 1.403}
{"bond": "C5-O8", "length_angstrom": 1.374}
{"bond": "O8-C9", "length_angstrom": 1.367}
{"bond": "C9-F10", "length_angstrom": 1.322}
{"bond": "C9-F11", "length_angstrom": 1.323}
{"bond": "C9-F12", "length_angstrom": 1.320}

{"angle": "N1-C2-C3", "value_degrees": 178.4}
{"angle": "C2-C3-C4", "value_degrees": 110.9}
{"angle": "C3-C4-C5", "value_degrees": 110.3}
{"angle": "C4-C5-N6", "value_degrees": 127.8}
{"angle": "C4-C5-O8", "value_degrees": 112.3}
{"angle": "N6-C5-O8", "value_degrees": 119.9}
{"angle": "C5-N6-O7", "value_degrees": 109.9}
{"angle": "C5-O8-C9", "value_degrees": 120.3}
{"angle": "O8-C9-F10", "value_degrees": 112.3}
{"angle": "O8-C9-F11", "value_degrees": 112.3}
{"angle": "O8-C9-F12", "value_degrees": 106.1}
{"angle": "F10-C9-F11", "value_degrees": 108.8}
{"angle": "F10-C9-F12", "value_degrees": 108.6}
{"angle": "F11-C9-F12", "value_degrees": 108.5}

N#CCC/C(=N/O)c1ccc(C(F)(F)F)cc1

{"bond": "N1#C2", "length_angstrom": 1.156}
{"bond": "C2-C3", "length_angstrom": 1.463}
{"bond": "C3-C4", "length_angstrom": 1.535}
{"bond": "C4-C5", "length_angstrom": 1.501}
{"bond": "C5=N6", "length_angstrom": 1.280}
{"bond": "N6-O7", "length_angstrom": 1.396}
{"bond": "C5-C8", "length_angstrom": 1.483}
{"bond": "C8:C9", "length_angstrom": 1.395}
{"bond": "C9:C10", "length_angstrom": 1.388}
{"bond": "C10:C11", "length_angstrom": 1.391}
{"bond": "C11-C12", "length_angstrom": 1.500}
{"bond": "C12-F13", "length_angstrom": 1.336}
{"bond": "C12-F14", "length_angstrom": 1.342}
{"bond": "C12-F15", "length_angstrom": 1.337}
{"bond": "C11:C16", "length_angstrom": 1.390}
{"bond": "C16:C17", "length_angstrom": 1.388}
{"bond": "C17:C8", "length_angstrom": 1.395}

{"angle": "N1-C2-C3", "value_degrees": 178.1}
{"angle": "C2-C3-C4", "value_degrees": 111.7}
{"angle": "C3-C4-C5", "value_degrees": 111.9}
{"angle": "C4-C5-N6", "value_degrees": 115.7}
{"angle": "C4-C5-C8", "value_degrees": 118.8}
{"angle": "N6-C5-C8", "value_degrees": 125.4}
{"angle": "C5-N6-O7", "value_degrees": 112.3}
{"angle": "C5-C8-C9", "value_degrees": 120.5}
{"angle": "C5-C8-C17", "value_degrees": 119.9}
{"angle": "C9-C8-C17", "value_degrees": 119.6}
{"angle": "C8-C9-C10", "value_degrees": 120.2}
{"angle": "C9-C10-C11", "value_degrees": 119.8}
{"angle": "C10-C11-C12", "value_degrees": 119.8}
{"angle": "C10-C11-C16", "value_degrees": 120.5}

N#CCC/C(=N\O)c1ccc(C(F)(F)F)cc1

{"bond": "N1#C2", "length_angstrom": 1.156}
{"bond": "C2-C3", "length_angstrom": 1.463}
{"bond": "C3-C4", "length_angstrom": 1.537}
{"bond": "C4-C5", "length_angstrom": 1.505}
{"bond": "C5=N6", "length_angstrom": 1.284}
{"bond": "N6-O7", "length_angstrom": 1.401}
{"bond": "C5-C8", "length_angstrom": 1.479}
{"bond": "C8:C9", "length_angstrom": 1.395}
{"bond": "C9:C10", "length_angstrom": 1.390}
{"bond": "C10:C11", "length_angstrom": 1.388}
{"bond": "C11-C12", "length_angstrom": 1.500}
{"bond": "C12-F13", "length_angstrom": 1.337}
{"bond": "C12-F14", "length_angstrom": 1.341}
{"bond": "C12-F15", "length_angstrom": 1.338}
{"bond": "C11:C16", "length_angstrom": 1.392}
{"bond": "C16:C17", "length_angstrom": 1.384}
{"bond": "C17:C8", "length_angstrom": 1.400}

{"angle": "N1-C2-C3", "value_degrees": 178.2}
{"angle": "C2-C3-C4", "value_degrees": 112.4}
{"angle": "C3-C4-C5", "value_degrees": 113.3}
{"angle": "C4-C5-N6", "value_degrees": 122.4}
{"angle": "C4-C5-C8", "value_degrees": 121.9}
{"angle": "N6-C5-C8", "value_degrees": 115.7}
{"angle": "C5-N6-O7", "value_degrees": 111.5}
{"angle": "C5-C8-C9", "value_degrees": 120.9}
{"angle": "C5-C8-C17", "value_degrees": 120.0}
{"angle": "C9-C8-C17", "value_degrees": 119.0}
{"angle": "C8-C9-C10", "value_degrees": 120.5}
{"angle": "C9-C10-C11", "value_degrees": 119.8}
{"angle": "C10-C11-C12", "value_degrees": 119.8}
{"angle": "C10-C11-C16", "value_degrees": 120.3}

N#CCC/C(C#N)=N/O

{"bond": "N1#C2", "length_angstrom": 1.156}
{"bond": "C2-C3", "length_angstrom": 1.461}
{"bond": "C3-C4", "length_angstrom": 1.534}
{"bond": "C4-C5", "length_angstrom": 1.497}
{"bond": "C5-C6", "length_angstrom": 1.440}
{"bond": "C6#N7", "length_angstrom": 1.158}
{"bond": "C5=N8", "length_angstrom": 1.282}
{"bond": "N8-O9", "length_angstrom": 1.379}

{"angle": "N1-C2-C3", "value_degrees": 178.4}
{"angle": "C2-C3-C4", "value_degrees": 110.9}
{"angle": "C3-C4-C5", "value_degrees": 111.2}
{"angle": "C4-C5-C6", "value_degrees": 118.6}
{"angle": "C4-C5-N8", "value_degrees": 119.0}
{"angle": "C6-C5-N8", "value_degrees": 122.5}
{"angle": "C5-C6-N7", "value_degrees": 175.8}
{"angle": "C5-N8-O9", "value_degrees": 112.0}